# Calculated bond lengths and angles (gas phase, atoms numbered as in the SMILES, hydrogens last)

## CO[C@@]1(C(F)(F)F)C[C@@H](C(=O)CC(C)(C)C)[C@H]1S

bond     length (Å)
C1-O2    1.426
O2-C3    1.396
C3-C4    1.522
C4-F5    1.343
C4-F6    1.329
C4-F7    1.340
C3-C8    1.545
C8-C9    1.539
C9-C10   1.517
C10=O11  1.213
C10-C12  1.509
C12-C13  1.532
C13-C14  1.529
C13-C15  1.528
C13-C16  1.528
C9-C17   1.568
C17-S18  1.793
C17-C3   1.552

angle      value (degrees)
C1-O2-C3   117.4
O2-C3-C4   109.6
O2-C3-C8   116.7
O2-C3-C17  110.1
C4-C3-C8   116.2
C4-C3-C17  114.3
C8-C3-C17  88.4
C3-C4-F5   111.0
C3-C4-F6   111.8
C3-C4-F7   111.7
F5-C4-F6   107.4
F5-C4-F7   106.9
F6-C4-F7   107.7
C3-C8-C9   90.2

## CO[C@@]1(C(F)(F)F)CCOCS1

bond     length (Å)
C1-O2    1.421
O2-C3    1.401
C3-C4    1.538
C4-F5    1.341
C4-F6    1.324
C4-F7    1.337
C3-C8    1.528
C8-C9    1.524
C9-O10   1.417
O10-C11  1.394
C11-S12  1.824
S12-C3   1.834

angle      value (degrees)
C1-O2-C3   117.4
O2-C3-C4   102.1
O2-C3-C8   112.9
O2-C3-S12  108.2
C4-C3-C8   111.8
C4-C3-S12  110.3
C8-C3-S12  111.2
C3-C4-F5   111.3
C3-C4-F6   112.2
C3-C4-F7   110.8
F5-C4-F6   107.7
F5-C4-F7   106.9
F6-C4-F7   107.8
C3-C8-C9   116.2

## CO[C@@]1(C(F)(F)F)CO1

bond   length (Å)
C1-O2  1.432
O2-C3  1.363
C3-C4  1.520
C4-F5  1.331
C4-F6  1.336
C4-F7  1.331
C3-C8  1.454
C8-O9  1.446
O9-C3  1.403

angle     value (degrees)
C1-O2-C3  114.8
O2-C3-C4  115.0
O2-C3-C8  118.5
O2-C3-O9  118.0
C4-C3-C8  120.0
C4-C3-O9  113.3
C8-C3-O9  60.8
C3-C4-F5  110.6
C3-C4-F6  111.2
C3-C4-F7  111.5
F5-C4-F6  107.7
F5-C4-F7  108.0
F6-C4-F7  107.6
C3-C8-O9  57.9

## CO[C@@]1(C(F)(F)F)c2ccc(NC(C)=O)cc2OC[C@@H]1CO

bond     length (Å)
C1-O2    1.422
O2-C3    1.422
C3-C4    1.543
C4-F5    1.337
C4-F6    1.339
C4-F7    1.330
C3-C8    1.516
C8:C9    1.400
C9:C10   1.377
C10:C11  1.403
C11-N12  1.402
N12-C13  1.373
C13-C14  1.510
C13=O15  1.213
C11:C16  1.385
C16:C17  1.398
C17-O18  1.357
O18-C19  1.422
C19-C20  1.519
C20-C21  1.526
C21-O22  1.412
C20-C3   1.541
C17:C8   1.394

angle      value (degrees)
C1-O2-C3   116.1
O2-C3-C4   100.8
O2-C3-C8   111.7
O2-C3-C20  112.3
C4-C3-C8   109.7
C4-C3-C20  113.7
C8-C3-C20  108.5
C3-C4-F5   111.7
C3-C4-F6   111.9
C3-C4-F7   111.7
F5-C4-F6   107.1
F5-C4-F7   107.3
F6-C4-F7   106.7
C3-C8-C9   120.2